Conformers (computed, isolated molecules, atoms numbered as in the SMILES, hydrogens last, ±0.004 eV)

**COc1ccc(COC(=O)OC[SiH3])cc1**

conformer	shape	energy above the lowest (eV)
1	C1-O2-C3-C4 180°; C5-C6-C7-O8 -79°; C6-C7-O8-C9 -82°; C7-O8-C9-O10 -4°; O8-C9-O11-C12 180°	0.000
2	C1-O2-C3-C4 0°; C5-C6-C7-O8 98°; C6-C7-O8-C9 -84°; C7-O8-C9-O10 -4°; O8-C9-O11-C12 179°	0.000
3	C1-O2-C3-C4 2°; C5-C6-C7-O8 -79°; C6-C7-O8-C9 -81°; C7-O8-C9-O10 -6°; O8-C9-O11-C12 -178°	0.018
4	C1-O2-C3-C4 0°; C5-C6-C7-O8 105°; C6-C7-O8-C9 -79°; C7-O8-C9-O10 -6°; O8-C9-O11-C12 180°	0.022
5	C1-O2-C3-C4 1°; C5-C6-C7-O8 -80°; C6-C7-O8-C9 -82°; C7-O8-C9-O10 -5°; O8-C9-O11-C12 178°	0.025

**CC(=O)Oc1cnc(S)nc1**

conformer	shape	energy above the lowest (eV)
1	C1-C2-O4-C5 178°; C2-O4-C5-C6 -129°; N7-C8-S9-H16 -180°	0.000
2	C1-C2-O4-C5 0°; C2-O4-C5-C6 -92°; N7-C8-S9-H16 -179°	0.214

**O=S(=O)(N[C@H]1CCCO1)[C@H]1CCCCC[C@H]2CCCC[C@H]21**

conformer	shape	energy above the lowest (eV)
1	O1-S2-N4-C5 -41°; S2-N4-C5-C6 162°; O1-S2-C10-C11 175°; C15 on C16 axial; C10 on C21 equatorial	0.000
2	O1-S2-N4-C5 -167°; S2-N4-C5-C6 161°; O1-S2-C10-C11 -71°; C15 on C16 axial; C10 on C21 equatorial	0.254
3	O1-S2-N4-C5 -179°; S2-N4-C5-C6 160°; O1-S2-C10-C11 -46°; C15 on C16 axial; C10 on C21 equatorial	0.279
4	O1-S2-N4-C5 -176°; S2-N4-C5-C6 96°; O1-S2-C10-C11 -52°	0.321
5	O1-S2-N4-C5 -33°; S2-N4-C5-C6 90°; O1-S2-C10-C11 -48°	0.372

**O=S(=O)(N[C@H]1CCCO1)[C@H]1CCCCC[C@@H]2CCCC[C@H]21**

conformer	shape	energy above the lowest (eV)
1	O1-S2-N4-C5 -47°; S2-N4-C5-C6 162°; O1-S2-C10-C11 -178°; C15 on C16 equatorial; C10 on C21 equatorial	0.000
2	O1-S2-N4-C5 -145°; S2-N4-C5-C6 135°; O1-S2-C10-C11 68°; C15 on C16 equatorial; C10 on C21 equatorial	0.129
3	O1-S2-N4-C5 -147°; S2-N4-C5-C6 132°; O1-S2-C10-C11 67°; C15 on C16 equatorial; C10 on C21 equatorial	0.136
4	O1-S2-N4-C5 15°; S2-N4-C5-C6 90°; O1-S2-C10-C11 71°; C15 on C16 equatorial; C10 on C21 equatorial	0.153
5	O1-S2-N4-C5 -6°; S2-N4-C5-C6 -50°; O1-S2-C10-C11 -178°; C15 on C16 equatorial; C10 on C21 equatorial	0.181